Computed reaction enthalpies from bond strengths (gas phase, 298.15 K, bond dissociation enthalpies in kcal/mol, from a machine-learned potential, ±0.5 kcal/mol)

CCOC(=O)C(O)C=O + hydrogen sulfide (S) → O=CC(O)C(=O)OCS + methane (C); broken C-C in CCOC(=O)C(O)C=O 91.3, S-H in hydrogen sulfide (S) 90.9; formed C-S in O=CC(O)C(=O)OCS 74.8, C-H in methane (C) 104.7; ΔH 182.2 - 179.5 = 2.7 kcal/mol

CCOC(=O)C(O)CO + hydrogen ([H][H]) → ethylene glycol (OCCO) + CCOC=O; broken C-C in CCOC(=O)C(O)CO 90.3, H-H in hydrogen ([H][H]) 104.1; formed C-H in ethylene glycol (OCCO) 94.3, C-H in CCOC=O 98.9; ΔH 194.4 - 193.2 = 1.2 kcal/mol

COC(=O)C(O)F + chlorine (ClCl) → COC(=O)Cl + OC(F)Cl; broken C-C in COC(=O)C(O)F 90.7, Cl-Cl in chlorine (ClCl) 57.8; formed C-Cl in COC(=O)Cl 86.0, C-Cl in OC(F)Cl 85.6; ΔH 148.5 - 171.6 = -23.1 kcal/mol

COC(=O)C(O)SC + chloromethane (CCl) → dimethyl sulfide (CSC) + COC(=O)C(O)Cl; broken S-C in COC(=O)C(O)SC 58.1, C-Cl in chloromethane (CCl) 83.6; formed S-C in dimethyl sulfide (CSC) 72.8, C-Cl in COC(=O)C(O)Cl 69.5; ΔH 141.7 - 142.3 = -0.6 kcal/mol